# Effects of one substituent, calculated (isolated molecules, 298.15 K, ±2 kJ/mol)

## Bond dissociation enthalpy

substituent: molecule | product | bond dissociation enthalpy (kJ/mol)
acetyl: CC(=O)CNC(=O)C(N)Cc1ccccc1 | CC(=O)CN[C]=O + N[CH]Cc1ccccc1 | 347.6
formyl: NC(Cc1ccccc1)C(=O)NCC=O | N[CH]Cc1ccccc1 + O=[C]NCC=O | 348.2
aminomethyl: NCCNC(=O)C(N)Cc1ccccc1 | NCCN[C]=O + N[CH]Cc1ccccc1 | 348.5
acetamido: CC(=O)NCNC(=O)C(N)Cc1ccccc1 | CC(=O)NCN[C]=O + N[CH]Cc1ccccc1 | 349.2
acetoxy: CC(=O)OCNC(=O)C(N)Cc1ccccc1 | CC(=O)OCN[C]=O + N[CH]Cc1ccccc1 | 350.5
H: CNC(=O)C(N)Cc1ccccc1 | CN[C]=O + N[CH]Cc1ccccc1 | 350.9
amino: NCNC(=O)C(N)Cc1ccccc1 | NCN[C]=O + N[CH]Cc1ccccc1 | 351.4
dimethylamino: CN(C)CNC(=O)C(N)Cc1ccccc1 | CN(C)CN[C]=O + N[CH]Cc1ccccc1 | 351.4
vinyl: C=CCNC(=O)C(N)Cc1ccccc1 | C=CCN[C]=O + N[CH]Cc1ccccc1 | 351.5
methyl: CCNC(=O)C(N)Cc1ccccc1 | CCN[C]=O + N[CH]Cc1ccccc1 | 351.6
methoxycarbonyl: COC(=O)CNC(=O)C(N)Cc1ccccc1 | COC(=O)CN[C]=O + N[CH]Cc1ccccc1 | 351.7
methoxy: COCNC(=O)C(N)Cc1ccccc1 | COCN[C]=O + N[CH]Cc1ccccc1 | 352.2
2-furyl: NC(Cc1ccccc1)C(=O)NCc1ccco1 | N[CH]Cc1ccccc1 + O=[C]NCc1ccco1 | 352.2
carboxy: NC(Cc1ccccc1)C(=O)NCC(=O)O | N[CH]Cc1ccccc1 + O=[C]NCC(=O)O | 352.3
ethynyl: C#CCNC(=O)C(N)Cc1ccccc1 | C#CCN[C]=O + N[CH]Cc1ccccc1 | 352.5
cyclopropyl: NC(Cc1ccccc1)C(=O)NCC1CC1 | N[CH]Cc1ccccc1 + O=[C]NCC1CC1 | 352.8
fluoro: NC(Cc1ccccc1)C(=O)NCF | N[CH]Cc1ccccc1 + O=[C]NCF | 353.9
ethyl: CCCNC(=O)C(N)Cc1ccccc1 | CCCN[C]=O + N[CH]Cc1ccccc1 | 353.9
tert-butyl: CC(C)(C)CNC(=O)C(N)Cc1ccccc1 | CC(C)(C)CN[C]=O + N[CH]Cc1ccccc1 | 354.3
methylthio: CSCNC(=O)C(N)Cc1ccccc1 | CSCN[C]=O + N[CH]Cc1ccccc1 | 354.5
hydroxy: NC(Cc1ccccc1)C(=O)NCO | N[CH]Cc1ccccc1 + O=[C]NCO | 354.8
isopropyl: CC(C)CNC(=O)C(N)Cc1ccccc1 | CC(C)CN[C]=O + N[CH]Cc1ccccc1 | 355.0
hydroxymethyl: NC(Cc1ccccc1)C(=O)NCCO | N[CH]Cc1ccccc1 + O=[C]NCCO | 355.2
mercapto: NC(Cc1ccccc1)C(=O)NCS | N[CH]Cc1ccccc1 + O=[C]NCS | 355.3
bromo: NC(Cc1ccccc1)C(=O)NCBr | N[CH]Cc1ccccc1 + O=[C]NCBr | 358.0
carbamoyl: NC(=O)CNC(=O)C(N)Cc1ccccc1 | NC(=O)CN[C]=O + N[CH]Cc1ccccc1 | 358.2
chloro: NC(Cc1ccccc1)C(=O)NCCl | N[CH]Cc1ccccc1 + O=[C]NCCl | 358.7
trifluoromethyl: NC(Cc1ccccc1)C(=O)NCC(F)(F)F | N[CH]Cc1ccccc1 + O=[C]NCC(F)(F)F | 360.0
cyano: N#CCNC(=O)C(N)Cc1ccccc1 | N#CCN[C]=O + N[CH]Cc1ccccc1 | 362.1
methylsulfonyl: CS(=O)(=O)CNC(=O)C(N)Cc1ccccc1 | CS(=O)(=O)CN[C]=O + N[CH]Cc1ccccc1 | 362.9
nitro: NC(Cc1ccccc1)C(=O)NC[N+](=O)[O-] | N[CH]Cc1ccccc1 + O=[C]NC[N+](=O)[O-] | 364.1

acetamido: CC(=O)NCC(N)c1ccccc1 | CC(=O)NCC([NH])c1ccccc1 + [H] | 419.0
H: CC(N)c1ccccc1 | CC([NH])c1ccccc1 + [H] | 422.7
4-aminophenyl: Nc1ccc(CC(N)c2ccccc2)cc1 | [NH]C(Cc1ccc(N)cc1)c1ccccc1 + [H] | 423.4
4-methoxyphenyl: COc1ccc(CC(N)c2ccccc2)cc1 | COc1ccc(CC([NH])c2ccccc2)cc1 + [H] | 423.6
nitro: NC(C[N+](=O)[O-])c1ccccc1 | [NH]C(C[N+](=O)[O-])c1ccccc1 + [H] | 424.4
formyl: NC(CC=O)c1ccccc1 | [NH]C(CC=O)c1ccccc1 + [H] | 426.6
bromo: NC(CBr)c1ccccc1 | [NH]C(CBr)c1ccccc1 + [H] | 427.6

## Proton affinity

substituent: molecule | product | proton affinity (kJ/mol)
cyano: N#CCS(=O)(=O)NCCl | N#CCS(=O)(=[OH+])NCCl | 740.0
nitro: O=[N+]([O-])CS(=O)(=O)NCCl | O=[N+]([O-])CS(=O)(=[OH+])NCCl | 744.6
trifluoromethyl: O=S(=O)(CC(F)(F)F)NCCl | O=S(=[OH+])(CC(F)(F)F)NCCl | 752.9
fluoro: O=S(=O)(CF)NCCl | O=S(=[OH+])(CF)NCCl | 757.2
bromo: O=S(=O)(CBr)NCCl | O=S(=[OH+])(CBr)NCCl | 762.5
chloro: O=S(=O)(CCl)NCCl | O=S(=[OH+])(CCl)NCCl | 764.1
ethynyl: C#CCS(=O)(=O)NCCl | C#CCS(=O)(=[OH+])NCCl | 775.7
hydroxy: O=S(=O)(CO)NCCl | O=S(=[OH+])(CO)NCCl | 776.7
mercapto: O=S(=O)(CS)NCCl | O=S(=[OH+])(CS)NCCl | 780.7
methylsulfonyl: CS(=O)(=O)CS(=O)(=O)NCCl | CS(=O)(=O)CS(=O)(=[OH+])NCCl | 782.6
formyl: O=CCS(=O)(=O)NCCl | O=CCS(=O)(=[OH+])NCCl | 783.2
H: CS(=O)(=O)NCCl | CS(=O)(=[OH+])NCCl | 785.7
methyl: CCS(=O)(=O)NCCl | CCS(=O)(=[OH+])NCCl | 789.9
methylthio: CSCS(=O)(=O)NCCl | CSCS(=O)(=[OH+])NCCl | 794.3
vinyl: C=CCS(=O)(=O)NCCl | C=CCS(=O)(=[OH+])NCCl | 794.7
methoxycarbonyl: COC(=O)CS(=O)(=O)NCCl | COC(=O)CS(=O)(=[OH+])NCCl | 796.7
carboxy: O=C(O)CS(=O)(=O)NCCl | O=C(O)CS(=O)(=[OH+])NCCl | 797.3
methoxy: COCS(=O)(=O)NCCl | COCS(=O)(=[OH+])NCCl | 797.5
ethyl: CCCS(=O)(=O)NCCl | CCCS(=O)(=[OH+])NCCl | 797.8
isopropyl: CC(C)CS(=O)(=O)NCCl | CC(C)CS(=O)(=[OH+])NCCl | 800.7
cyclopropyl: O=S(=O)(CC1CC1)NCCl | O=S(=[OH+])(CC1CC1)NCCl | 803.7
tert-butyl: CC(C)(C)CS(=O)(=O)NCCl | CC(C)(C)CS(=O)(=[OH+])NCCl | 804.2
benzyl: O=S(=O)(CCc1ccccc1)NCCl | O=S(=[OH+])(CCc1ccccc1)NCCl | 805.5
phenyl: O=S(=O)(Cc1ccccc1)NCCl | O=S(=[OH+])(Cc1ccccc1)NCCl | 808.6
acetyl: CC(=O)CS(=O)(=O)NCCl | CC(=O)CS(=O)(=[OH+])NCCl | 816.9
acetoxy: CC(=O)OCS(=O)(=O)NCCl | CC(=O)OCS(=O)(=[OH+])NCCl | 821.6
hydroxymethyl: O=S(=O)(CCO)NCCl | O=S(=[OH+])(CCO)NCCl | 827.4